Calculated conformers (gas phase, atoms numbered as in the SMILES, hydrogens last, ±0.1 kcal/mol)

CC(=O)N[C@@H]1C[C@@H](C(=O)O)CO1

conformer: shape | relative energy (kcal/mol)
- 1: C1-C2-N4-C5 171°; C2-N4-C5-C6 60°; C6-C7-C8-O9 7°; C7-C8-O10-H21 -178° | 0.00
- 2: C1-C2-N4-C5 -170°; C2-N4-C5-C6 -78°; C6-C7-C8-O9 82°; C7-C8-O10-H21 177° | 0.95
- 3: C1-C2-N4-C5 -169°; C2-N4-C5-C6 -79°; C6-C7-C8-O9 64°; C7-C8-O10-H21 179° | 0.98
- 4: C1-C2-N4-C5 15°; C2-N4-C5-C6 -171°; C6-C7-C8-O9 3°; C7-C8-O10-H21 -179° | 1.40
- 5: C1-C2-N4-C5 170°; C2-N4-C5-C6 57°; C6-C7-C8-O9 127°; C7-C8-O10-H21 -178° | 1.71

CC(=O)N[C@@H]1C[C@H](C(=O)O)CO1

- 1: C1-C2-N4-C5 -175°; C2-N4-C5-C6 -145°; C6-C7-C8-O9 -14°; C7-C8-O10-H21 178°; hydrogen bond N4-H···O9 2.18 Å | 0.00
- 2: C1-C2-N4-C5 173°; C2-N4-C5-C6 50°; C6-C7-C8-O9 125°; C7-C8-O10-H21 0°; hydrogen bond O10-H···O3 1.75 Å | 0.93
- 3: C1-C2-N4-C5 -175°; C2-N4-C5-C6 -82°; C6-C7-C8-O9 -104°; C7-C8-O10-H21 -179° | 1.15
- 4: C1-C2-N4-C5 16°; C2-N4-C5-C6 -169°; C6-C7-C8-O9 -5°; C7-C8-O10-H21 178°; hydrogen bond N4-H···O9 2.24 Å | 1.83
- 5: C1-C2-N4-C5 175°; C2-N4-C5-C6 46°; C6-C7-C8-O9 32°; C7-C8-O10-H21 -179° | 2.47

CS[C@@H](O)C(=O)OCN(C)C

- 1: C1-S2-C3-O4 -52°; S2-C3-O4-H16 100°; S2-C3-C5-O6 -99°; C3-C5-O7-C8 -171°; C5-O7-C8-N9 99°; hydrogen bond O4-H···O6 2.10 Å | 0.00
- 2: C1-S2-C3-O4 -56°; S2-C3-O4-H16 100°; S2-C3-C5-O6 -100°; C3-C5-O7-C8 -177°; C5-O7-C8-N9 -101°; hydrogen bond O4-H···O6 2.09 Å | 1.02
- 3: C1-S2-C3-O4 -56°; S2-C3-O4-H16 102°; S2-C3-C5-O6 -102°; C3-C5-O7-C8 -176°; C5-O7-C8-N9 177°; hydrogen bond O4-H···O6 2.08 Å | 1.06
- 4: C1-S2-C3-O4 58°; S2-C3-O4-H16 92°; S2-C3-C5-O6 -107°; C3-C5-O7-C8 -176°; C5-O7-C8-N9 176°; hydrogen bond O4-H···O6 2.12 Å | 1.57
- 5: C1-S2-C3-O4 66°; S2-C3-O4-H16 66°; S2-C3-C5-O6 97°; C3-C5-O7-C8 174°; C5-O7-C8-N9 -98° | 2.60

Nc1ccc(NC(=S)N[N+](=O)[O-])cc1

- 1: H15-N1-C2-C3 -157°; C4-C5-N6-C7 151°; C5-N6-C7-S8 4°; N6-C7-N9-N10 27°; C7-N9-N10-O11 -24°; hydrogen bond N6-H···O11 1.85 Å | 0.00
- 2: H15-N1-C2-C3 158°; C4-C5-N6-C7 162°; C5-N6-C7-S8 3°; N6-C7-N9-N10 23°; C7-N9-N10-O11 -22°; hydrogen bond N6-H···O11 1.83 Å | 0.11
- 3: H15-N1-C2-C3 26°; C4-C5-N6-C7 -137°; C5-N6-C7-S8 -164°; N6-C7-N9-N10 61°; C7-N9-N10-O11 163° | 3.95

CC(C)CCCCc1ccccc1

- 1: C1-C2-C4-C5 55°; C2-C4-C5-C6 59°; C4-C5-C6-C7 179°; C5-C6-C7-C8 64°; C6-C7-C8-C9 73° | 0.00
- 2: C1-C2-C4-C5 176°; C2-C4-C5-C6 -177°; C4-C5-C6-C7 -178°; C5-C6-C7-C8 -64°; C6-C7-C8-C9 105° | 0.03
- 3: C1-C2-C4-C5 -60°; C2-C4-C5-C6 -171°; C4-C5-C6-C7 -178°; C5-C6-C7-C8 -61°; C6-C7-C8-C9 108° | 0.05
- 4: C1-C2-C4-C5 -62°; C2-C4-C5-C6 -171°; C4-C5-C6-C7 -64°; C5-C6-C7-C8 -60°; C6-C7-C8-C9 106° | 0.06
- 5: C1-C2-C4-C5 57°; C2-C4-C5-C6 59°; C4-C5-C6-C7 175°; C5-C6-C7-C8 -179°; C6-C7-C8-C9 88° | 0.33

O=CC[C@@H](C[C@@H]1CO1)C1CCC1

- 1: O1-C2-C3-C4 -9°; C2-C3-C4-C5 -58°; C3-C4-C5-C6 -58°; C4-C5-C6-C7 146°; C3-C4-C9-C10 62° | 0.00
- 2: O1-C2-C3-C4 -112°; C2-C3-C4-C5 58°; C3-C4-C5-C6 61°; C4-C5-C6-C7 147°; C3-C4-C9-C10 172° | 0.74
- 3: O1-C2-C3-C4 126°; C2-C3-C4-C5 166°; C3-C4-C5-C6 -67°; C4-C5-C6-C7 151°; C3-C4-C9-C10 173° | 0.84
- 4: O1-C2-C3-C4 -121°; C2-C3-C4-C5 62°; C3-C4-C5-C6 61°; C4-C5-C6-C7 -98°; C3-C4-C9-C10 173° | 1.17
- 5: O1-C2-C3-C4 -16°; C2-C3-C4-C5 153°; C3-C4-C5-C6 62°; C4-C5-C6-C7 150°; C3-C4-C9-C10 175° | 1.68